# Reaction enthalpies from bond strengths, computed (isolated molecules, 298.15 K, bond dissociation enthalpies in kJ/mol, machine-learned potential, ±3 kJ/mol)

N#Cc1cccc(C(=O)NCc2ccccc2)c1 + F -> FNCc1ccccc1 + N#Cc1cccc(C=O)c1: ΔH 302.0 kJ/mol
  broken: N-C in N#Cc1cccc(C(=O)NCc2ccccc2)c1 410.1, F-H in F 570.3
  formed: N-F in FNCc1ccccc1 295.8, C-H in N#Cc1cccc(C=O)c1 382.6

NC(=O)CNC(=O)c1cccc(C(=O)O)c1 + CCl -> C + NC(=O)CNC(=O)c1cccc(C(=O)O)c1Cl: ΔH 17.2 kJ/mol
  broken: H-C in NC(=O)CNC(=O)c1cccc(C(=O)O)c1 472.8, C-Cl in CCl 349.7
  formed: H-C in C 438.0, C-Cl in NC(=O)CNC(=O)c1cccc(C(=O)O)c1Cl 367.3